Bond lengths and angles, calculated (isolated molecules, atoms numbered as in the SMILES, hydrogens last)

O=[N+]([O-])c1ccc(/C=C/C=C\B(O)O)cc1:

| bond | length (Å) |
| --- | --- |
| O1=N2 | 1.223 |
| N2-O3 | 1.223 |
| N2-C4 | 1.466 |
| C4:C5 | 1.385 |
| C5:C6 | 1.387 |
| C6:C7 | 1.400 |
| C7-C8 | 1.461 |
| C8=C9 | 1.347 |
| C9-C10 | 1.447 |
| C10=C11 | 1.351 |
| C11-B12 | 1.558 |
| B12-O13 | 1.369 |
| B12-O14 | 1.365 |
| C7:C15 | 1.403 |
| C15:C16 | 1.384 |
| C16:C4 | 1.389 |

| angle | value (degrees) |
| --- | --- |
| O1-N2-O3 | 124.7 |
| O1-N2-C4 | 117.6 |
| O3-N2-C4 | 117.7 |
| N2-C4-C5 | 119.0 |
| N2-C4-C16 | 118.9 |
| C5-C4-C16 | 122.1 |
| C4-C5-C6 | 118.4 |
| C5-C6-C7 | 121.4 |
| C6-C7-C8 | 118.8 |
| C6-C7-C15 | 118.5 |
| C8-C7-C15 | 122.7 |
| C7-C8-C9 | 126.0 |
| C8-C9-C10 | 121.6 |
| C9-C10-C11 | 125.9 |

O=[N+]([O-])c1ccc(/C=C\C=C/B(O)O)cc1:

| bond | length (Å) |
| --- | --- |
| O1=N2 | 1.222 |
| N2-O3 | 1.222 |
| N2-C4 | 1.467 |
| C4:C5 | 1.386 |
| C5:C6 | 1.388 |
| C6:C7 | 1.400 |
| C7-C8 | 1.469 |
| C8=C9 | 1.348 |
| C9-C10 | 1.453 |
| C10=C11 | 1.351 |
| C11-B12 | 1.559 |
| B12-O13 | 1.363 |
| B12-O14 | 1.369 |
| C7:C15 | 1.401 |
| C15:C16 | 1.386 |
| C16:C4 | 1.387 |

| angle | value (degrees) |
| --- | --- |
| O1-N2-O3 | 124.8 |
| O1-N2-C4 | 117.6 |
| O3-N2-C4 | 117.6 |
| N2-C4-C5 | 118.9 |
| N2-C4-C16 | 118.9 |
| C5-C4-C16 | 122.2 |
| C4-C5-C6 | 118.6 |
| C5-C6-C7 | 121.0 |
| C6-C7-C8 | 122.3 |
| C6-C7-C15 | 118.6 |
| C8-C7-C15 | 119.1 |
| C7-C8-C9 | 127.2 |
| C8-C9-C10 | 125.3 |
| C9-C10-C11 | 125.5 |

O=[N+]([O-])c1ccc(/C=C/C=C/C2CC2)cc1:

| bond | length (Å) |
| --- | --- |
| O1=N2 | 1.223 |
| N2-O3 | 1.223 |
| N2-C4 | 1.464 |
| C4:C5 | 1.385 |
| C5:C6 | 1.387 |
| C6:C7 | 1.401 |
| C7-C8 | 1.461 |
| C8=C9 | 1.346 |
| C9-C10 | 1.445 |
| C10=C11 | 1.343 |
| C11-C12 | 1.466 |
| C12-C13 | 1.512 |
| C13-C14 | 1.495 |
| C7:C15 | 1.403 |
| C15:C16 | 1.383 |
| C16:C4 | 1.389 |
| C14-C12 | 1.511 |

| angle | value (degrees) |
| --- | --- |
| O1-N2-O3 | 124.7 |
| O1-N2-C4 | 117.7 |
| O3-N2-C4 | 117.6 |
| N2-C4-C5 | 119.1 |
| N2-C4-C16 | 119.0 |
| C5-C4-C16 | 122.0 |
| C4-C5-C6 | 118.4 |
| C5-C6-C7 | 121.5 |
| C6-C7-C8 | 118.8 |
| C6-C7-C15 | 118.2 |
| C8-C7-C15 | 122.9 |
| C7-C8-C9 | 126.2 |
| C8-C9-C10 | 123.5 |
| C9-C10-C11 | 123.2 |